Conformers, calculated (gas phase, atoms numbered as in the SMILES, hydrogens last, from a machine-learned potential, ±0.4 kJ/mol):

CC(=O)C[C@](N)(O)CCCl

conformer,shape,ΔE (kJ/mol)
1,C1-C2-C4-C5 -167°; C2-C4-C5-N6 63°; C4-C5-N6-H16 177°; C4-C5-O7-H18 59°; C4-C5-C8-C9 67°; hydrogen bond O7-H···O3 2.07 Å,0.0
2,C1-C2-C4-C5 -174°; C2-C4-C5-N6 66°; C4-C5-N6-H16 -176°; C4-C5-O7-H18 59°; C4-C5-C8-C9 -62°; hydrogen bond O7-H···O3 2.07 Å,0.4
3,C1-C2-C4-C5 163°; C2-C4-C5-N6 164°; C4-C5-N6-H16 -68°; C4-C5-O7-H18 -40°; C4-C5-C8-C9 61°; hydrogen bond O7-H···O3 1.84 Å,3.3
4,C1-C2-C4-C5 -125°; C2-C4-C5-N6 57°; C4-C5-N6-H16 -166°; C4-C5-O7-H18 40°; C4-C5-C8-C9 61°; hydrogen bond O7-H···O3 1.89 Å,8.9
5,C1-C2-C4-C5 161°; C2-C4-C5-N6 167°; C4-C5-N6-H16 -69°; C4-C5-O7-H18 -43°; C4-C5-C8-C9 63°; hydrogen bond O7-H···O3 1.89 Å,9.1

FC(F)(F)COCS

conformer,shape,ΔE (kJ/mol)
1,F1-C2-C5-O6 -59°; C2-C5-O6-C7 -91°; C5-O6-C7-S8 -68°; O6-C7-S8-H13 -67°,0.0
2,F1-C2-C5-O6 -61°; C2-C5-O6-C7 180°; C5-O6-C7-S8 -67°; O6-C7-S8-H13 -67°,1.0
3,F1-C2-C5-O6 51°; C2-C5-O6-C7 72°; C5-O6-C7-S8 57°; O6-C7-S8-H13 -93°,2.9
4,F1-C2-C5-O6 61°; C2-C5-O6-C7 -173°; C5-O6-C7-S8 -69°; O6-C7-S8-H13 90°,4.8
5,F1-C2-C5-O6 -61°; C2-C5-O6-C7 178°; C5-O6-C7-S8 177°; O6-C7-S8-H13 71°,11.9